# Electron affinities of radicals, computed (isolated molecules, 298.15 K, machine-learned potential, ±0.02 eV)

{"radical": "[O]Cc1cc(F)[nH]n1", "anion": "[O-]Cc1cc(F)[nH]n1", "electron_affinity_ev": 2.089}
{"radical": "OCC1=N[N]C(F)=C1", "anion": "OCc1cc(F)[n-]n1", "electron_affinity_ev": 3.342}
{"radical": "[O]Cc1cc(S)[nH]n1", "anion": "[O-]Cc1cc(S)[nH]n1", "electron_affinity_ev": 2.088}
{"radical": "OCc1cc([S])[nH]n1", "anion": "OCc1cc([S-])[nH]n1", "electron_affinity_ev": 2.735}
{"radical": "OCC1=N[N]C(S)=C1", "anion": "OCc1cc(S)[n-]n1", "electron_affinity_ev": 3.091}
{"radical": "[O]c1cc(-c2ccccc2)[nH]n1", "anion": "[O-]c1cc(-c2ccccc2)[nH]n1", "electron_affinity_ev": 2.153}
{"radical": "OC1=N[N]C(c2ccccc2)=C1", "anion": "Oc1cc(-c2ccccc2)[n-]n1", "electron_affinity_ev": 2.750}
{"radical": "[O]c1cc(C(F)(F)F)n[nH]1", "anion": "[O-]c1cc(C(F)(F)F)n[nH]1", "electron_affinity_ev": 2.778}
{"radical": "OC1=CC(C(F)(F)F)=N[N]1", "anion": "Oc1cc(C(F)(F)F)n[n-]1", "electron_affinity_ev": 3.286}
{"radical": "[O]c1cc(Cc2ccccc2)n[nH]1", "anion": "[O-]c1cc(Cc2ccccc2)n[nH]1", "electron_affinity_ev": 2.315}
{"radical": "OC1=CC(Cc2ccccc2)=N[N]1", "anion": "Oc1cc(Cc2ccccc2)n[n-]1", "electron_affinity_ev": 2.710}
{"radical": "[O]c1cc(S)n[nH]1", "anion": "[O-]c1cc(S)n[nH]1", "electron_affinity_ev": 2.424}
{"radical": "Oc1cc([S])n[nH]1", "anion": "Oc1cc([S-])n[nH]1", "electron_affinity_ev": 2.166}
{"radical": "OC1=CC(S)=N[N]1", "anion": "Oc1cc(S)n[n-]1", "electron_affinity_ev": 2.656}
{"radical": "[S]c1cc(C2CC2)[nH]n1", "anion": "[S-]c1cc(C2CC2)[nH]n1", "electron_affinity_ev": 2.102}
{"radical": "SC1=N[N]C(C2CC2)=C1", "anion": "Sc1cc(C2CC2)[n-]n1", "electron_affinity_ev": 2.753}
{"radical": "[S]c1cc(Cc2ccccc2)[nH]n1", "anion": "[S-]c1cc(Cc2ccccc2)[nH]n1", "electron_affinity_ev": 2.165}
{"radical": "SC1=N[N]C(Cc2ccccc2)=C1", "anion": "Sc1cc(Cc2ccccc2)[n-]n1", "electron_affinity_ev": 2.934}